## Enthalpies of homolysis (computed, gas phase, 298.15 K, from a machine-learned potential, ±1.8 kJ/mol)

### CSC#CCc1ccncc1

bond,radicals formed,enthalpy of homolysis (kJ/mol)
C-H,CSC#CCc1[c]cncc1 + [H] (hydrogen atom),468.8
C-S,C[S] + [C]#CCc1ccncc1,446.1
C-H,CSC#CCc1c[c]ncc1 + [H] (hydrogen atom),445.5
C-C,[C]#CSC + [CH2]c1ccncc1,417.0
C-H,[CH2]SC#CCc1ccncc1 + [H] (hydrogen atom),400.3
C-C,[CH2]C#CSC + [c]1ccncc1,366.1
C-H,CSC#C[CH]c1ccncc1 + [H] (hydrogen atom),322.2
C-S,[CH3] (methyl radical) + [S]C#CCc1ccncc1,265.2

### CSCC#CCCl

bond,radicals formed,enthalpy of homolysis (kJ/mol)
C-C,[C]#CCSC + [CH2]Cl,503.0
C-C,[CH2]SC + [C]#CCCl,490.5
C-H,[CH2]SCC#CCCl + [H] (hydrogen atom),396.3
C-H,CSCC#C[CH]Cl + [H] (hydrogen atom),362.8
C-H,CS[CH]C#CCCl + [H] (hydrogen atom),341.9
C-S,[CH3] (methyl radical) + [S]CC#CCCl,315.7
C-Cl,[CH2]C#CCSC + [Cl] (chlorine atom),292.2
C-S,C[S] + [CH2]C#CCCl,254.8

### CSCC#CCF

bond,radicals formed,enthalpy of homolysis (kJ/mol)
C-C,[C]#CCSC + [CH2]F,515.3
C-C,[CH2]SC + [C]#CCF,489.6
C-F,[CH2]C#CCSC + [F] (fluorine atom),408.4
C-H,[CH2]SCC#CCF + [H] (hydrogen atom),396.1
C-H,CSCC#C[CH]F + [H] (hydrogen atom),370.4
C-H,CS[CH]C#CCF + [H] (hydrogen atom),342.3
C-S,[CH3] (methyl radical) + FCC#CC[S],315.4
C-S,C[S] + [CH2]C#CCF,255.2